Calculated bond strengths (gas phase, 298.15 K, ±2 kJ/mol)

Cc1c(C#CCl)cc(C(N)O)c(C)c1O:

| bond | radicals formed | bond dissociation enthalpy (kJ/mol) |
| --- | --- | --- |
| C-N | Cc1c(C#CCl)cc([CH]O)c(C)c1O + [NH2] | 321 |
| C-O | Cc1c(C#CCl)cc([CH]N)c(C)c1O + [OH] | 337 |
| C-H | Cc1c(C#CCl)cc([C](N)O)c(C)c1O + [H] | 350 |
| O-H | Cc1c(C#CCl)cc(C(N)O)c(C)c1[O] + [H] | 351 |
| C-H | [CH2]c1c(C(N)O)cc(C#CCl)c(C)c1O + [H] | 370 |
| C-H | [CH2]c1c(C#CCl)cc(C(N)O)c(C)c1O + [H] | 372 |
| C-C | Cc1[c]cc(C#CCl)c(C)c1O + N[CH]O | 406 |
| N-H | Cc1c(C#CCl)cc(C([NH])O)c(C)c1O + [H] | 423 |
| C-C | Cc1c(O)[c]c(C(N)O)cc1C#CCl + [CH3] | 429 |
| O-H | Cc1c(C#CCl)cc(C(N)[O])c(C)c1O + [H] | 439 |
| C-Cl | [C]#Cc1cc(C(N)O)c(C)c(O)c1C + [Cl] | 440 |
| C-C | [CH3] + Cc1c(O)[c]c(C#CCl)cc1C(N)O | 442 |
| C-O | Cc1[c]c(C)c(C(N)O)cc1C#CCl + [OH] | 459 |
| C-H | Cc1c(C#CCl)[c]c(C(N)O)c(C)c1O + [H] | 473 |
| C-C | Cc1[c]cc(C(N)O)c(C)c1O + [C]#CCl | 585 |

COc1ccc(C2C=CCCC2)cc1:

| bond | radicals formed | bond dissociation enthalpy (kJ/mol) |
| --- | --- | --- |
| C-O | [CH3] + [O]c1ccc(C2C=CCCC2)cc1 | 265 |
| C-H | COc1ccc([C]2C=CCCC2)cc1 + [H] | 323 |
| C-H | COc1ccc(C2C=C[CH]CC2)cc1 + [H] | 351 |
| C-C | COc1cc[c]cc1 + [CH]1C=CCCC1 | 366 |
| C-H | [CH2]Oc1ccc(C2C=CCCC2)cc1 + [H] | 407 |
| C-H | COc1ccc(C2C=CC[CH]C2)cc1 + [H] | 413 |
| C-H | COc1ccc(C2[CH]CCC=C2)cc1 + [H] | 416 |
| C-O | C[O] + [c]1ccc(C2C=CCCC2)cc1 | 425 |
| C-H | COc1ccc(C2C=[C]CCC2)cc1 + [H] | 456 |
| C-H | COc1ccc(C2[C]=CCCC2)cc1 + [H] | 459 |
| C-H | COc1[c]cc(C2C=CCCC2)cc1 + [H] | 470 |
| C-H | COc1c[c]c(C2C=CCCC2)cc1 + [H] | 470 |

CC(=O)CCC(O)C(O)C(N)=O:

| bond | radicals formed | bond dissociation enthalpy (kJ/mol) |
| --- | --- | --- |
| C-C | CC(=O)CC[CH]O + NC(=O)[CH]O | 319 |
| C-C | C[C]=O + [CH2]CC(O)C(O)C(N)=O | 362 |
| C-H | CC(=O)CCC(O)[C](O)C(N)=O + [H] | 363 |
| C-C | [CH3] + NC(=O)C(O)C(O)CC[C]=O | 365 |
| C-C | CC(=O)CCC(O)[CH]O + N[C]=O | 368 |
| C-C | [CH2]C(C)=O + [CH2]C(O)C(O)C(N)=O | 371 |
| C-C | [CH2]CC(C)=O + NC(=O)C(O)[CH]O | 382 |
| C-H | CC(=O)[CH]CC(O)C(O)C(N)=O + [H] | 383 |
| C-H | CC(=O)CC[C](O)C(O)C(N)=O + [H] | 390 |
| C-O | CC(=O)CCC(O)[CH]C(N)=O + [OH] | 400 |
| C-H | [CH2]C(=O)CCC(O)C(O)C(N)=O + [H] | 405 |
| C-O | CC(=O)CC[CH]C(O)C(N)=O + [OH] | 410 |
| C-H | CC(=O)C[CH]C(O)C(O)C(N)=O + [H] | 417 |
| C-N | CC(=O)CCC(O)C(O)[C]=O + [NH2] | 441 |
| O-H | CC(=O)CCC([O])C(O)C(N)=O + [H] | 460 |
| O-H | CC(=O)CCC(O)C([O])C(N)=O + [H] | 463 |
| N-H | CC(=O)CCC(O)C(O)C([NH])=O + [H] | 483 |

NCC1CN(c2ccccc2)CCO1:

| bond | radicals formed | bond dissociation enthalpy (kJ/mol) |
| --- | --- | --- |
| C-C | [CH2]N + [CH]1CN(c2ccccc2)CCO1 | 346 |
| C-N | [NH2] + [CH2]C1CN(c2ccccc2)CCO1 | 365 |
| C-H | N[CH]C1CN(c2ccccc2)CCO1 + [H] | 386 |
| C-H | NCC1[CH]N(c2ccccc2)CCO1 + [H] | 386 |
| C-H | NCC1CN(c2ccccc2)[CH]CO1 + [H] | 388 |
| C-N | NCC1C[N]CCO1 + [c]1ccccc1 | 398 |
| C-H | NC[C]1CN(c2ccccc2)CCO1 + [H] | 404 |
| C-H | NCC1CN(c2ccccc2)C[CH]O1 + [H] | 407 |
| N-H | [NH]CC1CN(c2ccccc2)CCO1 + [H] | 421 |
| C-H | NCC1CN(c2[c]cccc2)CCO1 + [H] | 466 |
| C-H | NCC1CN(c2c[c]ccc2)CCO1 + [H] | 470 |
| C-H | NCC1CN(c2cc[c]cc2)CCO1 + [H] | 475 |

COP(=O)(OC)OCC(=O)OCC(C)=O:

| bond | radicals formed | bond dissociation enthalpy (kJ/mol) |
| --- | --- | --- |
| C-C | [CH2]OC(=O)COP(=O)(OC)OC + C[C]=O | 340 |
| C-O | COP(=O)(OC)OCC([O])=O + [CH2]C(C)=O | 352 |
| C-O | COP([O])(=O)OC + [CH2]C(=O)OCC(C)=O | 356 |
| C-C | COP(=O)(OC)OCC(=O)OC[C]=O + [CH3] | 359 |
| C-O | [CH3] + COP([O])(=O)OCC(=O)OCC(C)=O | 382 |
| C-H | COP(=O)(OC)OCC(=O)O[CH]C(C)=O + [H] | 385 |
| C-C | [CH2]OP(=O)(OC)OC + CC(=O)CO[C]=O | 386 |
| C-H | COP(=O)(OC)O[CH]C(=O)OCC(C)=O + [H] | 392 |
| C-H | [CH2]C(=O)COC(=O)COP(=O)(OC)OC + [H] | 406 |
| C-O | COP(=O)(OC)OC[C]=O + CC(=O)C[O] | 413 |
| C-H | [CH2]OP(=O)(OC)OCC(=O)OCC(C)=O + [H] | 414 |
| O-P | C[O] + CO[P](=O)OCC(=O)OCC(C)=O | 468 |
| O-P | CO[P](=O)OC + CC(=O)COC(=O)C[O] | 476 |

C[SiH2]C(F)(F)F:

| bond | radicals formed | bond dissociation enthalpy (kJ/mol) |
| --- | --- | --- |
| C-Si | C[SiH2] + F[C](F)F | 370 |
| C-Si | [CH3] + FC(F)(F)[SiH2] | 387 |
| Si-H | C[SiH]C(F)(F)F + [H] | 393 |
| C-H | [CH2][SiH2]C(F)(F)F + [H] | 427 |
| C-F | C[SiH2][C](F)F + [F] | 503 |

CP(C)(=O)CC1CO1:

| bond | radicals formed | bond dissociation enthalpy (kJ/mol) |
| --- | --- | --- |
| C-P | C[P](C)=O + [CH2]C1CO1 | 348 |
| C-P | [CH3] + C[P](=O)CC1CO1 | 364 |
| C-H | CP(C)(=O)[CH]C1CO1 + [H] | 404 |
| C-C | [CH2]P(C)(C)=O + [CH]1CO1 | 405 |
| C-H | CP(C)(=O)C[C]1CO1 + [H] | 424 |
| C-H | [CH2]P(C)(=O)CC1CO1 + [H] | 431 |
| C-H | CP(C)(=O)CC1[CH]O1 + [H] | 434 |

FC(F)(F)CN=CCCl:

| bond | radicals formed | bond dissociation enthalpy (kJ/mol) |
| --- | --- | --- |
| C-Cl | [CH2]C=NCC(F)(F)F + [Cl] | 300 |
| C-N | [CH2]C(F)(F)F + [N]=CCCl | 323 |
| C-C | F[C](F)F + [CH2]N=CCCl | 362 |
| C-H | FC(F)(F)CN=C[CH]Cl + [H] | 364 |
| C-C | [CH]=NCC(F)(F)F + [CH2]Cl | 369 |
| C-H | FC(F)(F)[CH]N=CCCl + [H] | 379 |
| C-H | FC(F)(F)CN=[C]CCl + [H] | 418 |
| C-F | [F] + F[C](F)CN=CCCl | 533 |